# Conformers of OCSc1nnns1 (computed, isolated molecules, atoms numbered as in the SMILES, hydrogens last, machine-learned potential, ±0.4 kJ/mol)

conformer	shape	energy above the lowest (kJ/mol)
1	H9-O1-C2-S3 72°; O1-C2-S3-C4 -67°; C2-S3-C4-N5 9°; hydrogen bond O1-H···N5 2.13 Å	0.00
2	H9-O1-C2-S3 60°; O1-C2-S3-C4 63°; C2-S3-C4-N5 166°	15.99
3	H9-O1-C2-S3 -64°; O1-C2-S3-C4 -74°; C2-S3-C4-N5 -16°	18.51
4	H9-O1-C2-S3 -76°; O1-C2-S3-C4 171°; C2-S3-C4-N5 2°	20.66